Conformers (computed, gas phase, atoms numbered as in the SMILES, hydrogens last, ±0.1 kcal/mol):

**C=CCBc1ccc(Cl)cc1**

conformer	shape	ΔE (kcal/mol)
1	C1-C2-C3-B4 -120°; C2-C3-B4-C5 144°; C3-B4-C5-C6 -2°	0.00
2	C1-C2-C3-B4 -102°; C2-C3-B4-C5 110°; C3-B4-C5-C6 -177°	0.02
3	C1-C2-C3-B4 100°; C2-C3-B4-C5 -107°; C3-B4-C5-C6 -4°	0.03
4	C1-C2-C3-B4 -93°; C2-C3-B4-C5 106°; C3-B4-C5-C6 -173°	0.06
5	C1-C2-C3-B4 -89°; C2-C3-B4-C5 -84°; C3-B4-C5-C6 -5°	0.09

**C=CCCBC(=O)O**

conformer	shape	ΔE (kcal/mol)
1	C1-C2-C3-C4 115°; C2-C3-C4-B5 -68°; C3-C4-B5-C6 171°; C4-B5-C6-O7 84°; B5-C6-O8-H17 -180°	0.00
2	C1-C2-C3-C4 118°; C2-C3-C4-B5 176°; C3-C4-B5-C6 175°; C4-B5-C6-O7 84°; B5-C6-O8-H17 -180°	0.19
3	C1-C2-C3-C4 -119°; C2-C3-C4-B5 -66°; C3-C4-B5-C6 171°; C4-B5-C6-O7 83°; B5-C6-O8-H17 -180°	0.20
4	C1-C2-C3-C4 119°; C2-C3-C4-B5 66°; C3-C4-B5-C6 -156°; C4-B5-C6-O7 93°; B5-C6-O8-H17 -180°	0.23
5	C1-C2-C3-C4 -109°; C2-C3-C4-B5 49°; C3-C4-B5-C6 -110°; C4-B5-C6-O7 -2°; B5-C6-O8-H17 -180°	2.92

**C=CCCBC(C)(C)C**

conformer	shape	ΔE (kcal/mol)
1	C1-C2-C3-C4 119°; C2-C3-C4-B5 65°; C3-C4-B5-C6 -158°; C4-B5-C6-C7 -22°	0.00
2	C1-C2-C3-C4 -111°; C2-C3-C4-B5 58°; C3-C4-B5-C6 -126°; C4-B5-C6-C7 14°	0.36
3	C1-C2-C3-C4 118°; C2-C3-C4-B5 174°; C3-C4-B5-C6 166°; C4-B5-C6-C7 4°	0.38
4	C1-C2-C3-C4 -111°; C2-C3-C4-B5 60°; C3-C4-B5-C6 -136°; C4-B5-C6-C7 139°	0.40
5	C1-C2-C3-C4 119°; C2-C3-C4-B5 177°; C3-C4-B5-C6 96°; C4-B5-C6-C7 -124°	1.17

**C=CCCBC(C)C**

conformer	shape	ΔE (kcal/mol)
1	C1-C2-C3-C4 -113°; C2-C3-C4-B5 69°; C3-C4-B5-C6 -147°; C4-B5-C6-C7 -146°	0.00
2	C1-C2-C3-C4 -116°; C2-C3-C4-B5 68°; C3-C4-B5-C6 -153°; C4-B5-C6-C7 -25°	0.30
3	C1-C2-C3-C4 -114°; C2-C3-C4-B5 65°; C3-C4-B5-C6 -151°; C4-B5-C6-C7 -87°	0.57
4	C1-C2-C3-C4 -113°; C2-C3-C4-B5 55°; C3-C4-B5-C6 -120°; C4-B5-C6-C7 -87°	0.59
5	C1-C2-C3-C4 -111°; C2-C3-C4-B5 60°; C3-C4-B5-C6 -133°; C4-B5-C6-C7 131°	0.73

**C=CCCBS**

conformer	shape	ΔE (kcal/mol)
1	C1-C2-C3-C4 -119°; C2-C3-C4-B5 -178°; C3-C4-B5-S6 2°; C4-B5-S6-H15 0°	0.00
2	C1-C2-C3-C4 -122°; C2-C3-C4-B5 -70°; C3-C4-B5-S6 -12°; C4-B5-S6-H15 3°	0.57
3	C1-C2-C3-C4 -115°; C2-C3-C4-B5 65°; C3-C4-B5-S6 -140°; C4-B5-S6-H15 3°	0.60
4	C1-C2-C3-C4 -116°; C2-C3-C4-B5 64°; C3-C4-B5-S6 -138°; C4-B5-S6-H15 -178°	0.68
5	C1-C2-C3-C4 119°; C2-C3-C4-B5 64°; C3-C4-B5-S6 -138°; C4-B5-S6-H15 -177°	0.87

**C=CCCBc1ccncc1**

conformer	shape	ΔE (kcal/mol)
1	C1-C2-C3-C4 -114°; C2-C3-C4-B5 65°; C3-C4-B5-C6 -149°; C4-B5-C6-C7 180°	0.00
2	C1-C2-C3-C4 -112°; C2-C3-C4-B5 66°; C3-C4-B5-C6 -146°; C4-B5-C6-C7 -176°	0.00
3	C1-C2-C3-C4 120°; C2-C3-C4-B5 67°; C3-C4-B5-C6 -161°; C4-B5-C6-C7 -176°	0.09
4	C1-C2-C3-C4 -119°; C2-C3-C4-B5 -177°; C3-C4-B5-C6 -165°; C4-B5-C6-C7 0°	0.16